**Effects of one substituent, calculated (gas phase)**

Length of the C-N bond:

substituent	molecule	length of the C-N bond (Å)
cyclopropyl	CC(=O)CNS(=O)(=O)c1cccc(C2CC2)c1	1.449
aminomethyl	CC(=O)CNS(=O)(=O)c1cccc(CN)c1	1.450
methoxy	COc1cccc(S(=O)(=O)NCC(C)=O)c1	1.450
formyl	CC(=O)CNS(=O)(=O)c1cccc(C=O)c1	1.450
methyl	CC(=O)CNS(=O)(=O)c1cccc(C)c1	1.450
trifluoromethyl	CC(=O)CNS(=O)(=O)c1cccc(C(F)(F)F)c1	1.451
acetamido	CC(=O)CNS(=O)(=O)c1cccc(NC(C)=O)c1	1.451
nitro	CC(=O)CNS(=O)(=O)c1cccc([N+](=O)[O-])c1	1.451
carboxy	CC(=O)CNS(=O)(=O)c1cccc(C(=O)O)c1	1.451
amino	CC(=O)CNS(=O)(=O)c1cccc(N)c1	1.451
acetyl	CC(=O)CNS(=O)(=O)c1cccc(C(C)=O)c1	1.451
methylthio	CSc1cccc(S(=O)(=O)NCC(C)=O)c1	1.451

Length of the C=O bond:

substituent	molecule	length of the C=O bond (Å)
difluoromethyl	O=C(O)N(Cc1ccccc1)C(F)F	1.206
chloro	O=C(O)N(Cl)Cc1ccccc1	1.210
H	O=C(O)NCc1ccccc1	1.210
trimethylsilyl	C[Si](C)(C)N(Cc1ccccc1)C(=O)O	1.211
4-fluorophenyl	O=C(O)N(Cc1ccccc1)c1ccc(F)cc1	1.213
2-oxopropyl	CC(=O)CN(Cc1ccccc1)C(=O)O	1.214

Length of the N:O bond:

substituent	molecule	length of the N:O bond (Å)
methoxycarbonyl	COC(=O)c1cc(C)no1	1.387
cyano	Cc1cc(C#N)on1	1.389
methylsulfonyl	Cc1cc(S(C)(=O)=O)on1	1.395
ethyl	CCc1cc(C)no1	1.397
hydroxymethyl	Cc1cc(CO)on1	1.397
cyclopropyl	Cc1cc(C2CC2)on1	1.398
methyl	Cc1cc(C)on1	1.398
isopropyl	Cc1cc(C(C)C)on1	1.399
benzyl	Cc1cc(Cc2ccccc2)on1	1.400
fluoro	Cc1cc(F)on1	1.411
methoxy	COc1cc(C)no1	1.411
hydroxy	Cc1cc(O)on1	1.417